Computed dissociation curves (gas phase, molecules kept rigid in the shapes that they have in contact, zero with the same shapes far apart, machine-learned potential, ±0.1 kcal/mol)

formaldehyde, C=O and formamide, NC=O, O···H:

{"distance_angstrom": 1.57, "energy_kcal_per_mol": -2.8}
{"distance_angstrom": 1.77, "energy_kcal_per_mol": -7.4}
{"distance_angstrom": 1.97, "energy_kcal_per_mol": -8.4}
{"distance_angstrom": 2.17, "energy_kcal_per_mol": -7.9}
{"distance_angstrom": 2.37, "energy_kcal_per_mol": -6.8}
{"distance_angstrom": 2.67, "energy_kcal_per_mol": -5.2}
{"distance_angstrom": 2.97, "energy_kcal_per_mol": -3.9}
{"distance_angstrom": 3.47, "energy_kcal_per_mol": -2.4}
{"distance_angstrom": 3.97, "energy_kcal_per_mol": -1.6}
{"distance_angstrom": 4.97, "energy_kcal_per_mol": -0.8}
{"distance_angstrom": 5.97, "energy_kcal_per_mol": -0.4}
{"distance_angstrom": 7.97, "energy_kcal_per_mol": -0.2}

N#C/C=C/Br and ethylene oxide, C1CO1, C···O:

{"distance_angstrom": 2.60, "energy_kcal_per_mol": -3.1}
{"distance_angstrom": 2.80, "energy_kcal_per_mol": -5.3}
{"distance_angstrom": 3.00, "energy_kcal_per_mol": -5.8}
{"distance_angstrom": 3.20, "energy_kcal_per_mol": -5.5}
{"distance_angstrom": 3.40, "energy_kcal_per_mol": -4.9}
{"distance_angstrom": 3.70, "energy_kcal_per_mol": -3.9}
{"distance_angstrom": 4.00, "energy_kcal_per_mol": -3.0}
{"distance_angstrom": 4.50, "energy_kcal_per_mol": -2.0}
{"distance_angstrom": 5.00, "energy_kcal_per_mol": -1.3}
{"distance_angstrom": 6.00, "energy_kcal_per_mol": -0.6}
{"distance_angstrom": 7.00, "energy_kcal_per_mol": -0.4}
{"distance_angstrom": 9.00, "energy_kcal_per_mol": -0.1}

C[C@@H]1C=C1F and water, O, C···O:

{"distance_angstrom": 2.97, "energy_kcal_per_mol": -1.1}
{"distance_angstrom": 3.17, "energy_kcal_per_mol": -2.6}
{"distance_angstrom": 3.37, "energy_kcal_per_mol": -3.0}
{"distance_angstrom": 3.57, "energy_kcal_per_mol": -2.8}
{"distance_angstrom": 3.77, "energy_kcal_per_mol": -2.5}
{"distance_angstrom": 4.07, "energy_kcal_per_mol": -1.9}
{"distance_angstrom": 4.37, "energy_kcal_per_mol": -1.4}
{"distance_angstrom": 4.87, "energy_kcal_per_mol": -0.9}
{"distance_angstrom": 5.37, "energy_kcal_per_mol": -0.6}
{"distance_angstrom": 6.37, "energy_kcal_per_mol": -0.3}
{"distance_angstrom": 7.37, "energy_kcal_per_mol": -0.1}
{"distance_angstrom": 9.37, "energy_kcal_per_mol": -0.1}

acetone, CC(C)=O and 2-pyridone, O=c1cccc[nH]1, O···H:

{"distance_angstrom": 1.52, "energy_kcal_per_mol": -4.8}
{"distance_angstrom": 1.72, "energy_kcal_per_mol": -9.9}
{"distance_angstrom": 1.92, "energy_kcal_per_mol": -11.0}
{"distance_angstrom": 2.12, "energy_kcal_per_mol": -10.4}
{"distance_angstrom": 2.32, "energy_kcal_per_mol": -9.1}
{"distance_angstrom": 2.62, "energy_kcal_per_mol": -7.1}
{"distance_angstrom": 2.92, "energy_kcal_per_mol": -5.4}
{"distance_angstrom": 3.42, "energy_kcal_per_mol": -3.5}
{"distance_angstrom": 3.92, "energy_kcal_per_mol": -2.3}
{"distance_angstrom": 4.92, "energy_kcal_per_mol": -1.1}
{"distance_angstrom": 5.92, "energy_kcal_per_mol": -0.6}
{"distance_angstrom": 7.92, "energy_kcal_per_mol": -0.3}

O=C=CC(F)F and N-methylacetamide, CNC(C)=O, C···O:

{"distance_angstrom": 2.52, "energy_kcal_per_mol": -5.4}
{"distance_angstrom": 2.72, "energy_kcal_per_mol": -7.5}
{"distance_angstrom": 2.92, "energy_kcal_per_mol": -8.0}
{"distance_angstrom": 3.12, "energy_kcal_per_mol": -7.7}
{"distance_angstrom": 3.32, "energy_kcal_per_mol": -7.0}
{"distance_angstrom": 3.62, "energy_kcal_per_mol": -5.7}
{"distance_angstrom": 3.92, "energy_kcal_per_mol": -4.5}
{"distance_angstrom": 4.42, "energy_kcal_per_mol": -3.0}
{"distance_angstrom": 4.92, "energy_kcal_per_mol": -2.0}
{"distance_angstrom": 5.92, "energy_kcal_per_mol": -0.9}
{"distance_angstrom": 6.92, "energy_kcal_per_mol": -0.5}
{"distance_angstrom": 8.92, "energy_kcal_per_mol": -0.2}

ethylene oxide, C1CO1 and chlorobenzene, Clc1ccccc1, C···Cl:

{"distance_angstrom": 3.33, "energy_kcal_per_mol": -1.7}
{"distance_angstrom": 3.53, "energy_kcal_per_mol": -3.4}
{"distance_angstrom": 3.73, "energy_kcal_per_mol": -3.8}
{"distance_angstrom": 3.93, "energy_kcal_per_mol": -3.6}
{"distance_angstrom": 4.13, "energy_kcal_per_mol": -3.2}
{"distance_angstrom": 4.43, "energy_kcal_per_mol": -2.5}
{"distance_angstrom": 4.73, "energy_kcal_per_mol": -1.8}
{"distance_angstrom": 5.23, "energy_kcal_per_mol": -1.1}
{"distance_angstrom": 5.73, "energy_kcal_per_mol": -0.7}
{"distance_angstrom": 6.73, "energy_kcal_per_mol": -0.3}
{"distance_angstrom": 7.73, "energy_kcal_per_mol": -0.2}
{"distance_angstrom": 9.73, "energy_kcal_per_mol": -0.1}